## Geometry (calculated, gas phase, Å, at the energy minimum)

24
C9H10N2O3
H 0.2625 -1.8338 1.2848
C -2.2516 0.1243 -0.8976
H 0.1457 1.8491 1.8431
C -0.4439 0.1304 0.7192
H -2.9123 -1.8262 -1.5663
O 0.9686 2.9817 -0.3039
C -0.4261 -1.2619 0.6802
N 2.4849 1.7383 -1.4160
O -0.4549 -3.9615 0.5195
C -2.2369 -1.2635 -0.9422
H 3.0560 0.9178 -1.4578
H 2.2939 0.1281 0.5273
H 2.5979 1.5474 1.5231
C 1.8767 1.0846 0.8463
H 0.7322 0.3175 2.4905
C -1.3171 -1.9275 -0.1464
N -1.2848 -3.3960 -0.1781
H -1.3693 1.8953 -0.0597
C 1.7169 2.0225 -0.3352
O -2.0874 -3.9656 -0.9024
H 2.4235 2.3397 -2.2169
H -2.9582 0.6703 -1.5058
C -1.3643 0.8144 -0.0780
C 0.5480 0.8747 1.5722

Structure: NC(=O)CCc1cccc([N+](=O)[O-])c1